## Calculated geometry and vibrations (isolated molecules, Å, at the energy minimum)

### N#CCCC(=O)OC(=O)CC(=O)O, C7H7NO5

Vibrational wavenumbers, cm⁻¹: 42, 52, 75, 80, 97, 132, 170, 205, 211, 298, 328, 358, 368, 442, 523, 530, 559, 586, 613, 665, 700, 723, 821, 851, 894, 902, 964, 1002, 1018, 1067, 1151, 1190, 1206, 1232, 1259, 1274, 1332, 1367, 1392, 1406, 1440, 1471, 1473, 1819, 1830, 1854, 2301, 3072, 3085, 3094, 3131, 3142, 3149, 3694
Zero-point energy: 89.5 kcal/mol
Entropy at 298.15 K (vibrations below 60 cm^-1 counted as 60): 473.1 J/(mol K)
Rotational constants (GHz): 1.150, 0.705, 0.517

20
N#CCCC(=O)OC(=O)CC(=O)O
N 0.8906 -1.0569 -2.6791
C 1.2124 -0.0233 -2.2750
C 1.5317 1.2909 -1.7162
C 0.3889 1.7871 -0.8328
C 0.2440 0.9303 0.3974
O 1.1262 0.2868 0.8904
O -1.0143 1.0317 0.8990
C -1.5533 0.1068 1.7919
O -2.5234 0.4448 2.3921
C -0.9193 -1.2548 1.9301
C -0.4814 -1.9813 0.6788
O 0.2425 -2.9352 0.6955
O -1.0197 -1.4635 -0.4380
H 1.7020 1.9856 -2.5362
H 2.4497 1.2069 -1.1382
H 0.5962 2.8050 -0.5000
H -0.5556 1.8046 -1.3708
H -1.6565 -1.8723 2.4397
H -0.0430 -1.1787 2.5689
H -0.6178 -1.9145 -1.1976

### N#CCCC(=O)OC(=O)CC(F)(F)F, C7H6F3NO3

Vibrational wavenumbers, cm⁻¹: 27, 37, 45, 65, 80, 94, 104, 168, 182, 265, 291, 335, 364, 370, 430, 498, 528, 540, 555, 565, 638, 727, 745, 786, 826, 875, 932, 961, 982, 1045, 1080, 1097, 1169, 1202, 1205, 1212, 1292, 1314, 1322, 1323, 1391, 1423, 1466, 1468, 1483, 1818, 1866, 2303, 3071, 3084, 3107, 3113, 3134, 3173
Zero-point energy: 83.2 kcal/mol
Entropy at 298.15 K (vibrations below 60 cm^-1 counted as 60): 502.1 J/(mol K)
Rotational constants (GHz): 1.169, 0.356, 0.310

20
N#CCCC(=O)OC(=O)CC(F)(F)F
N 0.1345 3.6286 3.5019
C 0.5182 2.9248 2.6695
C 0.9691 2.0325 1.6032
C -0.2030 1.5843 0.7380
C 0.2620 0.6798 -0.3631
O 1.3958 0.3631 -0.5874
O -0.7968 0.2763 -1.1218
C -0.6051 -0.7084 -2.0915
O -0.9981 -0.5169 -3.1946
C 0.0152 -2.0014 -1.6200
C -0.6399 -2.5804 -0.3890
F -0.1630 -3.8004 -0.1462
F -0.4175 -1.8418 0.7073
F -1.9625 -2.6797 -0.5368
H 1.4623 1.1701 2.0479
H 1.7134 2.5489 1.0001
H -0.7148 2.4348 0.2876
H -0.9493 1.0483 1.3241
H 1.0685 -1.8415 -1.4028
H -0.0891 -2.7207 -2.4265

### N#CCCC(=O)OC(=O)C[C@@H]1CO1, C8H9NO4

Vibrational wavenumbers, cm⁻¹: 42, 52, 78, 88, 102, 119, 160, 167, 208, 255, 347, 361, 369, 408, 462, 546, 561, 604, 705, 751, 794, 811, 846, 878, 905, 954, 963, 986, 1015, 1055, 1088, 1108, 1141, 1173, 1178, 1186, 1244, 1260, 1288, 1291, 1323, 1365, 1382, 1445, 1475, 1483, 1485, 1535, 1816, 1864, 2297, 3080, 3086, 3090, 3120, 3132, 3141, 3155, 3158, 3221
Zero-point energy: 104.6 kcal/mol
Entropy at 298.15 K (vibrations below 60 cm^-1 counted as 60): 474.8 J/(mol K)
Rotational constants (GHz): 0.959, 0.831, 0.545

22
N#CCCC(=O)OC(=O)C[C@@H]1CO1
N 1.5487 -2.2906 -0.0140
C 1.0453 -1.7597 -0.9092
C 0.4174 -1.0395 -2.0179
C 1.0955 0.3150 -2.2688
C 1.0492 1.1682 -1.0324
O 1.9888 1.4984 -0.3665
O -0.2320 1.5188 -0.7374
C -0.4929 1.9742 0.5664
O -1.0475 3.0139 0.7147
C -0.1986 0.9599 1.6390
C -1.3613 0.0017 1.7261
C -1.1444 -1.4290 1.9242
O -1.4938 -0.9098 0.6337
H 0.4785 -1.6532 -2.9146
H -0.6318 -0.8985 -1.7635
H 2.1376 0.1867 -2.5459
H 0.5649 0.8239 -3.0716
H -0.0897 1.4952 2.5798
H 0.7165 0.4148 1.4226
H -2.3013 0.4354 2.0481
H -1.9176 -2.0205 2.3952
H -0.1317 -1.8054 1.9920

### N#CCCC(=O)OC(=O)CC=O, C7H7NO4

Vibrational wavenumbers, cm⁻¹: 32, 49, 60, 83, 106, 114, 129, 194, 218, 289, 319, 364, 394, 503, 529, 548, 558, 710, 756, 769, 788, 848, 942, 964, 977, 1040, 1052, 1082, 1156, 1184, 1206, 1264, 1317, 1322, 1348, 1419, 1424, 1436, 1465, 1482, 1783, 1822, 1845, 2303, 2965, 3069, 3072, 3083, 3115, 3125, 3134
Zero-point energy: 85.4 kcal/mol
Entropy at 298.15 K (vibrations below 60 cm^-1 counted as 60): 470.5 J/(mol K)
Rotational constants (GHz): 2.003, 0.472, 0.434

19
N#CCCC(=O)OC(=O)CC=O
N 4.4907 -0.4168 1.8062
C 3.4132 -0.0308 1.6461
C 2.0520 0.4488 1.4135
C 1.5969 0.1316 -0.0060
C 0.2057 0.6320 -0.2448
O -0.4722 1.2325 0.5391
O -0.1799 0.3504 -1.5261
C -1.5084 0.2616 -1.8931
O -1.7788 0.3874 -3.0463
C -2.5307 -0.0720 -0.8359
C -2.2049 -1.2347 0.0693
O -1.1192 -1.7459 0.1837
H 2.0200 1.5214 1.5955
H 1.3850 -0.0195 2.1351
H 1.5937 -0.9417 -0.1926
H 2.2572 0.5798 -0.7486
H -3.4640 -0.2791 -1.3571
H -2.6926 0.7949 -0.1931
H -3.0636 -1.5999 0.6551